Geometry and vibrations of C#CCCSSCCO, C6H10OS2 (calculated, isolated molecules, Å, at the energy minimum)

19
C6H10OS2
S -1.572 -0.728 -0.733
H 3.010 -1.959 -0.406
S -1.683 0.987 0.358
H -0.691 -1.094 -2.858
H -2.154 -0.080 2.734
C -0.742 -0.188 -2.253
C 1.582 -0.513 -1.411
C -0.200 0.913 1.413
O -1.364 -0.122 3.282
C -0.258 -0.227 2.410
H 1.043 0.702 -3.027
C 2.340 -1.282 -0.874
C 0.648 0.407 -2.053
H -0.261 -1.179 1.873
H 0.691 0.837 0.791
H -1.382 0.532 -2.760
H 0.631 -0.197 3.039
H -0.198 1.872 1.933
H 0.562 1.319 -1.459

Harmonic vibrations (cm^-1): 30, 62, 71, 112, 149, 174, 193, 241, 312, 331, 356, 390, 490, 519, 546, 648, 653, 656, 664, 804, 842, 925, 946, 983, 1041, 1054, 1101, 1182, 1191, 1223, 1235, 1307, 1319, 1362, 1385, 1424, 1447, 1461, 1484, 1514, 2178, 3027, 3044, 3055, 3056, 3084, 3099, 3120, 3127, 3462, 3796
Zero-point energy: 394.0 kJ/mol
Entropy at 298.15 K (vibrations below 60 cm^-1 counted as 60): 443.9 J/(mol K)
Rotational constants (GHz): 1.582, 0.812, 0.643